# Conformers (calculated, gas phase, atoms numbered as in the SMILES, hydrogens last, from a machine-learned potential, ±0.1 kcal/mol)

## CS(=O)(=O)[C@H]1C=C(O)C1

conformer	shape	relative energy (kcal/mol)
1	C1-S2-C5-C6 -173°; C6-C7-O8-H15 3°	0.00
2	C1-S2-C5-C6 68°; C6-C7-O8-H15 3°	0.00
3	C1-S2-C5-C6 -46°; C6-C7-O8-H15 -1°	0.18
4	C1-S2-C5-C6 -42°; C6-C7-O8-H15 -179°	1.06
5	C1-S2-C5-C6 -176°; C6-C7-O8-H15 176°	1.20

## COCN(CF)C(=O)O

conformer	shape	relative energy (kcal/mol)
1	C1-O2-C3-N4 -72°; O2-C3-N4-C5 -76°; C3-N4-C5-F6 -83°; C3-N4-C7-O8 -5°; N4-C7-O9-H17 180°	0.00
2	C1-O2-C3-N4 -72°; O2-C3-N4-C5 -74°; C3-N4-C5-F6 -80°; C3-N4-C7-O8 178°; N4-C7-O9-H17 -180°	0.57
3	C1-O2-C3-N4 67°; O2-C3-N4-C5 61°; C3-N4-C5-F6 -87°; C3-N4-C7-O8 175°; N4-C7-O9-H17 -179°	1.31
4	C1-O2-C3-N4 178°; O2-C3-N4-C5 -77°; C3-N4-C5-F6 -85°; C3-N4-C7-O8 0°; N4-C7-O9-H17 -180°	1.87
5	C1-O2-C3-N4 177°; O2-C3-N4-C5 -79°; C3-N4-C5-F6 -83°; C3-N4-C7-O8 -177°; N4-C7-O9-H17 180°	2.01

## CNc1nc2nnoc2c(F)c1NN

conformer	shape	relative energy (kcal/mol)
1	C1-N2-C3-N4 -8°; C10-C12-N13-N14 130°; C12-N13-N14-H20 160°	0.00
2	C1-N2-C3-N4 -12°; C10-C12-N13-N14 -103°; C12-N13-N14-H20 -79°	0.79
3	C1-N2-C3-N4 -5°; C10-C12-N13-N14 -19°; C12-N13-N14-H20 -36°	2.37

## COC(=O)c1cc(C)cc(Br)c1C

conformer	shape	relative energy (kcal/mol)
1	C1-O2-C3-O4 1°; O2-C3-C5-C6 28°	0.00
2	C1-O2-C3-O4 2°; O2-C3-C5-C6 -142°	0.75
3	C1-O2-C3-O4 -1°; O2-C3-C5-C6 142°	0.77
4	C1-O2-C3-O4 -174°; O2-C3-C5-C6 -105°	7.45

## CC(=O)[C@H](COC(=O)n1ccnn1)Oc1ccnnc1C=O

conformer	shape	relative energy (kcal/mol)
1	C1-C2-C4-C5 129°; C2-C4-C5-O6 171°; C4-C5-O6-C7 106°; C5-O6-C7-O8 10°; O6-C7-N9-C10 2°	0.00
2	C1-C2-C4-C5 137°; C2-C4-C5-O6 -175°; C4-C5-O6-C7 -80°; C5-O6-C7-O8 1°; O6-C7-N9-C10 180°	0.45
3	C1-C2-C4-C5 83°; C2-C4-C5-O6 65°; C4-C5-O6-C7 -92°; C5-O6-C7-O8 -1°; O6-C7-N9-C10 -177°	0.60
4	C1-C2-C4-C5 -48°; C2-C4-C5-O6 -56°; C4-C5-O6-C7 -103°; C5-O6-C7-O8 -13°; O6-C7-N9-C10 -175°	1.42
5	C1-C2-C4-C5 66°; C2-C4-C5-O6 53°; C4-C5-O6-C7 -178°; C5-O6-C7-O8 -2°; O6-C7-N9-C10 -2°	3.47

## C[Si](C)(C)c1c2c(cc(C#N)c1C(F)F)NC2

conformer	shape	relative energy (kcal/mol)
1	C1-Si2-C5-C6 20°; C9-C12-C13-F14 138°	0.00
2	C1-Si2-C5-C6 137°; C9-C12-C13-F14 -105°	0.06
3	C1-Si2-C5-C6 -1°; C9-C12-C13-F14 -56°	2.40
4	C1-Si2-C5-C6 -140°; C9-C12-C13-F14 -13°	3.90